**Calculated conformers (gas phase, atoms numbered as in the SMILES, hydrogens last, ±0.4 kJ/mol)**

CC[C@@H]1CCC=C[C@H]1C(=O)O

conformer	shape	ΔE (kJ/mol)
1	C1-C2-C3-C4 -70°; C7-C8-C9-O10 106°; C8-C9-O11-H25 178°	0.00
2	C1-C2-C3-C4 -58°; C7-C8-C9-O10 118°; C8-C9-O11-H25 179°	1.46
3	C1-C2-C3-C4 -166°; C7-C8-C9-O10 119°; C8-C9-O11-H25 179°	2.32
4	C1-C2-C3-C4 -58°; C7-C8-C9-O10 26°; C8-C9-O11-H25 -177°	5.56
5	C1-C2-C3-C4 -177°; C7-C8-C9-O10 -95°; C8-C9-O11-H25 -176°	5.57

COc1ccc(C[C@@H](Br)CCl)cc1

conformer	shape	ΔE (kJ/mol)
1	C1-O2-C3-C4 179°; C5-C6-C7-C8 -88°; C6-C7-C8-Br9 -66°; C7-C8-C10-Cl11 66°	0.00
2	C1-O2-C3-C4 180°; C5-C6-C7-C8 77°; C6-C7-C8-Br9 68°; C7-C8-C10-Cl11 67°	2.33
3	C1-O2-C3-C4 0°; C5-C6-C7-C8 79°; C6-C7-C8-Br9 68°; C7-C8-C10-Cl11 67°	2.75
4	C1-O2-C3-C4 2°; C5-C6-C7-C8 103°; C6-C7-C8-Br9 175°; C7-C8-C10-Cl11 -57°	2.98
5	C1-O2-C3-C4 0°; C5-C6-C7-C8 -78°; C6-C7-C8-Br9 175°; C7-C8-C10-Cl11 -58°	3.50

O=C(Nc1cccs1)N[C@@H](Br)Oc1nc(O)n[nH]1

conformer	shape	ΔE (kJ/mol)
1	O1-C2-N3-C4 -171°; C2-N3-C4-C5 -77°; O1-C2-N9-C10 10°; C2-N9-C10-Br11 99°; N9-C10-O12-C13 -55°; hydrogen bond N9-H···N14 2.11 Å	0.00
2	O1-C2-N3-C4 2°; C2-N3-C4-C5 -177°; O1-C2-N9-C10 -143°; C2-N9-C10-Br11 112°; N9-C10-O12-C13 80°; hydrogen bond N3-H···N14 1.95 Å	2.57
3	O1-C2-N3-C4 2°; C2-N3-C4-C5 -3°; O1-C2-N9-C10 12°; C2-N9-C10-Br11 90°; N9-C10-O12-C13 -57°; hydrogen bond N9-H···N14 2.09 Å	7.87
4	O1-C2-N3-C4 0°; C2-N3-C4-C5 -179°; O1-C2-N9-C10 -9°; C2-N9-C10-Br11 162°; N9-C10-O12-C13 158°	18.61
5	O1-C2-N3-C4 -1°; C2-N3-C4-C5 3°; O1-C2-N9-C10 -8°; C2-N9-C10-Br11 160°; N9-C10-O12-C13 160°	22.54

C=C/C=C(/C(=O)CC(=O)O)c1ccncc1

conformer	shape	ΔE (kJ/mol)
1	C1-C2-C3-C4 180°; C3-C4-C5-O6 -10°; C4-C5-C7-C8 -68°; C5-C7-C8-O9 -8°; C7-C8-O10-H23 179°	0.00
2	C1-C2-C3-C4 180°; C3-C4-C5-O6 0°; C4-C5-C7-C8 180°; C5-C7-C8-O9 180°; C7-C8-O10-H23 0°; hydrogen bond O10-H···O6 1.71 Å	1.44
3	C1-C2-C3-C4 -178°; C3-C4-C5-O6 174°; C4-C5-C7-C8 -172°; C5-C7-C8-O9 170°; C7-C8-O10-H23 5°; hydrogen bond O10-H···O6 1.71 Å	1.53
4	C1-C2-C3-C4 -179°; C3-C4-C5-O6 3°; C4-C5-C7-C8 176°; C5-C7-C8-O9 -95°; C7-C8-O10-H23 -177°	3.75

C=C/C=C(\C(=O)CC(=O)O)c1ccncc1

conformer	shape	ΔE (kJ/mol)
1	C1-C2-C3-C4 -179°; C3-C4-C5-O6 31°; C4-C5-C7-C8 57°; C5-C7-C8-O9 5°; C7-C8-O10-H23 -179°	0.00
2	C1-C2-C3-C4 179°; C3-C4-C5-O6 44°; C4-C5-C7-C8 -141°; C5-C7-C8-O9 69°; C7-C8-O10-H23 178°	1.32
3	C1-C2-C3-C4 -180°; C3-C4-C5-O6 36°; C4-C5-C7-C8 -127°; C5-C7-C8-O9 39°; C7-C8-O10-H23 -177°	1.36
4	C1-C2-C3-C4 -180°; C3-C4-C5-O6 49°; C4-C5-C7-C8 81°; C5-C7-C8-O9 -1°; C7-C8-O10-H23 -180°	1.48
5	C1-C2-C3-C4 -178°; C3-C4-C5-O6 -112°; C4-C5-C7-C8 70°; C5-C7-C8-O9 4°; C7-C8-O10-H23 -179°	8.73

O=C[C@@](CCO)(Oc1cnn[nH]1)[C@@H](O)[C@]12CCO[C@@H]1CCSC2

conformer	shape	ΔE (kJ/mol)
1	O1-C2-C3-C4 34°; C2-C3-C4-C5 61°; C3-C4-C5-O6 75°; C4-C5-O6-H29 -67°; C2-C3-O7-C8 157°; C13 on C15 axial; C16 on C15 equatorial; O18 on C19 equatorial; hydrogen bond O14-H···O18 1.75 Å	0.00
2	O1-C2-C3-C4 -5°; C2-C3-C4-C5 159°; C3-C4-C5-O6 -73°; C4-C5-O6-H29 85°; C2-C3-O7-C8 -36°; C13 on C15 axial; C16 on C15 equatorial; O18 on C19 equatorial; hydrogen bond N12-H···O6 2.09 Å; hydrogen bond O14-H···O18 1.91 Å	15.68
3	O1-C2-C3-C4 50°; C2-C3-C4-C5 -65°; C3-C4-C5-O6 -169°; C4-C5-O6-H29 -170°; C2-C3-O7-C8 -72°; C13 on C15 axial; C16 on C15 equatorial; O18 on C19 equatorial; hydrogen bond O14-H···O18 1.90 Å	20.69
4	O1-C2-C3-C4 69°; C2-C3-C4-C5 48°; C3-C4-C5-O6 60°; C4-C5-O6-H29 68°; C2-C3-O7-C8 -151°; hydrogen bond O14-H···O18 1.93 Å	21.97
5	O1-C2-C3-C4 64°; C2-C3-C4-C5 56°; C3-C4-C5-O6 168°; C4-C5-O6-H29 178°; C2-C3-O7-C8 -167°; C13 on C15 axial; C16 on C15 equatorial; O18 on C19 equatorial; hydrogen bond N12-H···O18 1.95 Å	24.49